## Proton affinities (computed, isolated molecules, 298.15 K, from a machine-learned potential, ±0.6 kcal/mol)

### CSc1cc2ccc(C(F)(F)F)cc2o1

ion formed	atom	proton affinity (kcal/mol)
C[SH+]c1cc2ccc(C(F)(F)F)cc2o1	S	188.0

### CSc1cc2ccc(C3CC3)cc2o1

ion formed	atom	proton affinity (kcal/mol)
C[SH+]c1cc2ccc(C3CC3)cc2o1	S	199.9

### CSc1cc2ccc(CN)cc2o1

ion formed	atom	proton affinity (kcal/mol)
CSc1cc2ccc(C[NH3+])cc2o1	N	223.7
C[SH+]c1cc2ccc(CN)cc2o1	S	200.0

### CSc1cc2ccc(F)cc2o1

ion formed	atom	proton affinity (kcal/mol)
C[SH+]c1cc2ccc(F)cc2o1	S	191.2

### CSc1cc2ccc(N(C)C)cc2o1

ion formed	atom	proton affinity (kcal/mol)
CSc1cc2ccc([NH+](C)C)cc2o1	N	228.3
C[SH+]c1cc2ccc(N(C)C)cc2o1	S	204.9

### CSc1cc2ccc(S(C)(=O)=O)cc2o1

ion formed	atom	proton affinity (kcal/mol)
CSc1cc2ccc(S(C)(=O)=[OH+])cc2o1	O	203.2
C[SH+]c1cc2ccc(S(C)(=O)=O)cc2o1	S	190.7